## Electron affinities of radicals (calculated, gas phase, 298.15 K, ±0.02 eV)

radical: anion | electron affinity (eV)
[NH]c1ccnc(C=O)c1: [NH-]c1ccnc(C=O)c1 | 2.655
[NH]c1ccnc(CO)c1: [NH-]c1ccnc(CO)c1 | 2.544
Nc1ccnc(C[O])c1: Nc1ccnc(C[O-])c1 | 2.096
[NH]c1ccnc(N)c1: [NH-]c1ccnc(N)c1 | 2.168
[NH]c1cc(N)ccn1: [NH-]c1cc(N)ccn1 | 1.920
O=Cc1cc([S])ccn1: O=Cc1cc([S-])ccn1 | 3.168
[O]Cc1cc(F)ccn1: [O-]Cc1cc(F)ccn1 | 2.350
[O]Cc1cc(O)ccn1: [O-]Cc1cc(O)ccn1 | 2.271
[O]c1ccnc(CO)c1: [O-]c1ccnc(CO)c1 | 3.269
[O]Cc1cc(S)ccn1: [O-]Cc1cc(S)ccn1 | 2.323
OCc1cc([S])ccn1: OCc1cc([S-])ccn1 | 3.073
[O]Cc1ccnc(F)c1: [O-]Cc1ccnc(F)c1 | 2.578
[O]Cc1ccnc(S)c1: [O-]Cc1ccnc(S)c1 | 2.515
OCc1ccnc([S])c1: OCc1ccnc([S-])c1 | 2.732
[O]c1ccnc(Br)c1: [O-]c1ccnc(Br)c1 | 3.413